Geometry (computed, isolated molecules, Å, at the energy minimum)

26
C11H12BrFO
C -0.879 1.113 -1.839
O 2.657 1.112 2.365
H -0.499 2.126 -1.826
H -1.620 2.312 0.500
H -2.198 -1.232 0.206
C 2.210 0.067 1.953
H -1.933 0.825 1.374
C -1.396 -0.878 -3.041
H 3.187 -1.442 0.820
H 0.720 -0.641 0.560
H 2.502 -2.026 2.330
H 3.986 -1.035 2.355
F -1.423 -1.560 -4.199
H -2.247 -2.496 -1.939
Br -0.223 -1.021 2.802
C 0.774 -0.009 1.445
C 0.149 1.348 1.214
C -1.269 1.290 0.645
H 0.168 1.913 2.145
H 0.803 1.875 0.514
H -0.550 0.854 -3.962
C 3.028 -1.192 1.870
C -1.866 -1.487 -1.894
C -1.835 -0.769 -0.702
C -0.901 0.414 -3.040
C -1.344 0.536 -0.656

Structure: CC(=O)[C@@H](Br)CCc1ccc(F)cc1